Vibrations (calculated, gas phase, harmonic):

O=C[C@@H]1CC[C@@]2(Nc3nccnn3)CC[C@@H]([N+](=O)[O-])[C@@H]2[C@H]1NO, C13H18N6O4:

Harmonic vibrations (cm^-1): 30, 50, 53, 61, 66, 78, 108, 120, 147, 158, 168, 180, 208, 223, 250, 271, 286, 321, 338, 364, 371, 388, 397, 444, 458, 472, 486, 501, 531, 554, 596, 632, 637, 662, 694, 713, 740, 750, 802, 816, 833, 839, 868, 868, 895, 923, 933, 943, 967, 975, 998, 1001, 1026, 1032, 1043, 1049, 1062, 1069, 1076, 1106, 1126, 1130, 1142, 1161, 1166, 1184, 1188, 1210, 1223, 1248, 1264, 1285, 1296, 1306, 1318, 1331, 1339, 1344, 1347, 1368, 1374, 1383, 1387, 1401, 1414, 1415, 1422, 1440, 1454, 1489, 1494, 1499, 1511, 1518, 1547, 1588, 1610, 1613, 1769, 2927, 3024, 3026, 3039, 3043, 3061, 3068, 3080, 3082, 3115, 3127, 3138, 3151, 3177, 3218, 3514, 3626, 3767
Zero-point energy: 207.5 kcal/mol
Entropy at 298.15 K (vibrations below 60 cm^-1 counted as 60): 614.3 J/(mol K)
Rotational constants (GHz): 0.394, 0.197, 0.155

O=C[C@@H]1CC[C@@]2(Nc3nccnn3)CC[C@H]([N+](=O)[O-])[C@@H]2[C@H]1NO, C13H18N6O4:

Harmonic vibrations (cm^-1): 32, 56, 62, 66, 70, 92, 102, 113, 123, 153, 171, 179, 206, 228, 264, 285, 298, 320, 338, 353, 364, 377, 390, 424, 446, 478, 494, 522, 555, 605, 616, 632, 644, 671, 704, 715, 743, 764, 816, 816, 840, 852, 866, 872, 883, 906, 917, 944, 958, 973, 994, 996, 1020, 1028, 1044, 1054, 1059, 1068, 1078, 1113, 1121, 1130, 1133, 1165, 1174, 1181, 1192, 1217, 1235, 1242, 1276, 1288, 1304, 1315, 1328, 1331, 1343, 1346, 1351, 1364, 1371, 1375, 1387, 1398, 1409, 1418, 1422, 1424, 1465, 1490, 1492, 1497, 1499, 1506, 1554, 1588, 1612, 1618, 1770, 2923, 3019, 3034, 3038, 3040, 3053, 3072, 3083, 3086, 3127, 3128, 3136, 3148, 3173, 3215, 3494, 3540, 3834
Zero-point energy: 207.6 kcal/mol
Entropy at 298.15 K (vibrations below 60 cm^-1 counted as 60): 611.9 J/(mol K)
Rotational constants (GHz): 0.393, 0.207, 0.172

O=C[C@@H]1CC[C@@]2(Nc3nccnn3)CC[C@H]([N+](=O)[O-])[C@H]2[C@@H]1NO, C13H18N6O4:

Harmonic vibrations (cm^-1): 28, 38, 42, 61, 64, 74, 85, 99, 116, 157, 167, 175, 198, 228, 247, 263, 282, 312, 313, 321, 345, 390, 392, 435, 453, 487, 494, 556, 575, 604, 622, 642, 656, 696, 706, 715, 726, 769, 774, 798, 816, 823, 866, 889, 908, 922, 936, 946, 971, 985, 996, 1003, 1016, 1030, 1042, 1044, 1064, 1066, 1073, 1094, 1118, 1127, 1131, 1142, 1167, 1188, 1211, 1225, 1235, 1250, 1267, 1283, 1308, 1322, 1325, 1335, 1341, 1348, 1352, 1357, 1373, 1381, 1392, 1401, 1404, 1416, 1419, 1426, 1460, 1487, 1495, 1500, 1502, 1509, 1551, 1587, 1612, 1612, 1777, 2909, 3000, 3007, 3026, 3058, 3060, 3068, 3079, 3102, 3106, 3128, 3138, 3151, 3172, 3216, 3470, 3516, 3818
Zero-point energy: 207.2 kcal/mol
Entropy at 298.15 K (vibrations below 60 cm^-1 counted as 60): 621.9 J/(mol K)
Rotational constants (GHz): 0.365, 0.198, 0.160

O=C[C@@H]1CC[C@@H]2[C@H](CCC[C@H]2NC(=O)Nc2ccccc2)C1, C18H24N2O2:

Harmonic vibrations (cm^-1): 10, 27, 36, 45, 63, 82, 95, 101, 146, 163, 194, 206, 241, 254, 282, 322, 336, 359, 375, 395, 400, 410, 426, 444, 462, 468, 479, 492, 513, 536, 553, 624, 645, 690, 708, 720, 764, 778, 786, 832, 852, 854, 856, 874, 880, 918, 928, 931, 952, 974, 987, 1004, 1005, 1017, 1018, 1023, 1049, 1053, 1060, 1075, 1096, 1100, 1123, 1132, 1149, 1162, 1173, 1176, 1183, 1194, 1196, 1243, 1244, 1254, 1273, 1279, 1285, 1301, 1313, 1318, 1321, 1334, 1344, 1347, 1359, 1372, 1382, 1386, 1388, 1395, 1401, 1408, 1411, 1425, 1438, 1483, 1487, 1490, 1494, 1501, 1504, 1506, 1538, 1567, 1635, 1653, 1752, 1776, 2903, 2958, 2977, 2989, 3001, 3011, 3016, 3027, 3029, 3030, 3063, 3068, 3070, 3079, 3081, 3083, 3087, 3181, 3185, 3195, 3201, 3213, 3627, 3628
Zero-point energy: 249.8 kcal/mol
Entropy at 298.15 K (vibrations below 60 cm^-1 counted as 60): 608.5 J/(mol K)
Rotational constants (GHz): 0.495, 0.132, 0.125

O=C[C@@H]1CC[C@H]2[C@@H](CCC[C@@H]2NC(=O)Nc2ccccc2)C1, C18H24N2O2:

Harmonic vibrations (cm^-1): 16, 18, 35, 55, 60, 76, 94, 109, 143, 161, 193, 220, 236, 255, 285, 305, 334, 351, 367, 371, 395, 413, 424, 445, 455, 494, 506, 510, 525, 542, 575, 624, 645, 699, 702, 762, 766, 773, 796, 829, 843, 848, 850, 868, 884, 915, 917, 937, 946, 952, 982, 990, 1004, 1014, 1024, 1028, 1040, 1054, 1059, 1075, 1097, 1109, 1115, 1127, 1148, 1156, 1160, 1172, 1181, 1200, 1203, 1209, 1223, 1235, 1263, 1274, 1286, 1304, 1311, 1327, 1336, 1339, 1348, 1357, 1365, 1373, 1378, 1382, 1386, 1391, 1396, 1407, 1409, 1421, 1471, 1478, 1487, 1493, 1494, 1501, 1503, 1525, 1537, 1572, 1645, 1655, 1767, 1779, 2899, 2946, 3000, 3002, 3003, 3011, 3015, 3026, 3030, 3031, 3068, 3071, 3071, 3082, 3086, 3087, 3092, 3161, 3186, 3195, 3210, 3257, 3588, 3631
Zero-point energy: 249.9 kcal/mol
Entropy at 298.15 K (vibrations below 60 cm^-1 counted as 60): 609.3 J/(mol K)
Rotational constants (GHz): 0.681, 0.107, 0.101

O=C[C@@H]1CC[C@@H]2CCC[C@@H](C(=O)Nc3cccs3)[C@]2(F)NC1, C16H21FN2O2S:

Harmonic vibrations (cm^-1): 19, 24, 37, 62, 69, 80, 105, 122, 153, 190, 192, 200, 221, 238, 252, 291, 298, 309, 339, 360, 374, 389, 424, 464, 479, 493, 510, 549, 555, 567, 597, 612, 632, 665, 672, 681, 688, 707, 750, 755, 784, 827, 840, 848, 849, 862, 888, 890, 917, 918, 920, 935, 966, 988, 1018, 1024, 1058, 1066, 1080, 1095, 1099, 1102, 1110, 1142, 1161, 1182, 1193, 1209, 1222, 1248, 1256, 1261, 1274, 1284, 1302, 1307, 1316, 1320, 1336, 1344, 1368, 1375, 1385, 1390, 1391, 1395, 1397, 1410, 1423, 1436, 1489, 1490, 1496, 1497, 1504, 1507, 1514, 1526, 1579, 1591, 1746, 1781, 2896, 3001, 3029, 3031, 3034, 3038, 3045, 3048, 3073, 3078, 3078, 3081, 3085, 3093, 3102, 3121, 3221, 3260, 3271, 3578, 3582
Zero-point energy: 224.4 kcal/mol
Entropy at 298.15 K (vibrations below 60 cm^-1 counted as 60): 611.2 J/(mol K)
Rotational constants (GHz): 0.425, 0.150, 0.129